Computed reaction enthalpies from bond strengths (gas phase, 298.15 K, bond dissociation enthalpies in kJ/mol, from a machine-learned potential, ±3 kJ/mol)

NCc1nc2ccc([N+](=O)[O-])cc2[nH]1 + F -> O=[N+]([O-])c1ccc2nc(F)[nH]c2c1 + CN; broken C-C in NCc1nc2ccc([N+](=O)[O-])cc2[nH]1 438.4, F-H in F 570.3; formed C-F in O=[N+]([O-])c1ccc2nc(F)[nH]c2c1 544.2, C-H in CN 387.8; ΔH 1008.7 - 932.0 = 76.7 kJ/mol